Conformers, calculated (gas phase, atoms numbered as in the SMILES, hydrogens last, ±0.1 kcal/mol)

N#C[C@]1(S(=O)(=O)C2CC2)C[C@H](Br)[C@H](Cl)[C@H](Cl)O[C@](N)(S(N)(=O)=O)C1

conformer: shape | energy above the lowest (kcal/mol)
1: C2-C3-S4-O5 169°; C3-S4-C7-C8 -86°; O17-C18-N19-H35 173°; O17-C18-S20-N21 -45°; C18-S20-N21-H37 107° | 0.00
2: C2-C3-S4-O5 50°; C3-S4-C7-C8 83°; O17-C18-N19-H35 -63°; O17-C18-S20-N21 66°; C18-S20-N21-H37 -101° | 1.07
3: C2-C3-S4-O5 67°; C3-S4-C7-C8 -156°; O17-C18-N19-H35 -63°; O17-C18-S20-N21 67°; C18-S20-N21-H37 -103° | 1.32
4: C2-C3-S4-O5 169°; C3-S4-C7-C8 -153°; O17-C18-N19-H35 76°; O17-C18-S20-N21 -42°; C18-S20-N21-H37 104° | 2.33
5: C2-C3-S4-O5 -59°; C3-S4-C7-C8 -85°; O17-C18-N19-H35 172°; O17-C18-S20-N21 -43°; C18-S20-N21-H37 110°; hydrogen bond N21-H···N1 2.29 Å | 4.29

N#C[C@]1(S(=O)(=O)C2CC2)C[C@H](Br)[C@H](Cl)[C@@H](Cl)O[C@](N)(S(N)(=O)=O)C1

1: C2-C3-S4-O5 -57°; C3-S4-C7-C8 85°; O17-C18-N19-H35 -44°; O17-C18-S20-N21 58°; C18-S20-N21-H37 -67°; hydrogen bond N19-H···O6 1.85 Å | 0.00
2: C2-C3-S4-O5 -144°; C3-S4-C7-C8 -83°; O17-C18-N19-H35 178°; O17-C18-S20-N21 52°; C18-S20-N21-H37 -66° | 0.37
3: C2-C3-S4-O5 -162°; C3-S4-C7-C8 -156°; O17-C18-N19-H35 -54°; O17-C18-S20-N21 60°; C18-S20-N21-H37 130°; hydrogen bond N19-H···O5 1.98 Å | 0.87
4: C2-C3-S4-O5 -163°; C3-S4-C7-C8 157°; O17-C18-N19-H35 -55°; O17-C18-S20-N21 60°; C18-S20-N21-H37 -98°; hydrogen bond N19-H···O5 1.98 Å | 1.30
5: C2-C3-S4-O5 89°; C3-S4-C7-C8 93°; O17-C18-N19-H35 168°; O17-C18-S20-N21 -63°; C18-S20-N21-H37 -124° | 3.19

N#C[C@]1(S(=O)(=O)C2CC2)C[C@H](Br)[C@H](Cl)[C@@H](Cl)O[C@@](N)(S(N)(=O)=O)C1

1: C2-C3-S4-O5 179°; C3-S4-C7-C8 147°; O17-C18-N19-H35 73°; O17-C18-S20-N21 -62°; C18-S20-N21-H37 92° | 0.00
2: C2-C3-S4-O5 -178°; C3-S4-C7-C8 152°; O17-C18-N19-H35 63°; O17-C18-S20-N21 -62°; C18-S20-N21-H37 98° | 0.82
3: C2-C3-S4-O5 171°; C3-S4-C7-C8 -84°; O17-C18-N19-H35 -161°; O17-C18-S20-N21 47°; C18-S20-N21-H37 -90° | 0.89
4: C2-C3-S4-O5 -68°; C3-S4-C7-C8 -88°; O17-C18-N19-H35 -162°; O17-C18-S20-N21 -61°; C18-S20-N21-H37 91° | 2.36